Calculated heats of reaction (gas phase, 298.15 K, ±3 kJ/mol)

reaction,type,reaction enthalpy (kJ/mol)
CC(=O)C(C)CC(N)=O + water (O) = CC(CC(N)=O)C(C)(O)O,hydration of the carbonyl group,-26.1
CC(=O)C(C)CC(N)=O + chlorine (ClCl) = CC(=O)C(CCl)CC(N)=O + hydrogen chloride (Cl),chlorination of a saturated carbon,-117.3
CC(=O)C(C)CC(N)=O + hydroxylamine (NO) = CC(=NO)C(C)CC(N)=O + water (O),oxime formation,-38.2
CC(=O)C(C)CC(N)=O + water (O) = CC(=O)C(C)CC(=O)O + ammonia (N),hydrolysis of the C(=O)-N bond,4.3